Conformers, calculated (gas phase, atoms numbered as in the SMILES, hydrogens last, ±0.1 kcal/mol)

C=C[C@H](S/C=C\C(=C)C)c1ccccc1:

| conformer | shape | ΔE (kcal/mol) |
| --- | --- | --- |
| 1 | C1-C2-C3-S4 -116°; C2-C3-S4-C5 62°; C3-S4-C5-C6 175°; C5-C6-C7-C8 180°; C2-C3-C10-C11 -118° | 0.00 |
| 2 | C1-C2-C3-S4 126°; C2-C3-S4-C5 169°; C3-S4-C5-C6 -174°; C5-C6-C7-C8 179°; C2-C3-C10-C11 -105° | 0.29 |
| 3 | C1-C2-C3-S4 -112°; C2-C3-S4-C5 -178°; C3-S4-C5-C6 179°; C5-C6-C7-C8 180°; C2-C3-C10-C11 -110° | 0.60 |
| 4 | C1-C2-C3-S4 123°; C2-C3-S4-C5 -52°; C3-S4-C5-C6 -167°; C5-C6-C7-C8 -179°; C2-C3-C10-C11 -79° | 0.98 |
| 5 | C1-C2-C3-S4 -119°; C2-C3-S4-C5 -72°; C3-S4-C5-C6 164°; C5-C6-C7-C8 -179°; C2-C3-C10-C11 -175° | 1.27 |

C=C[C@H](S/C=C/C(=O)O)c1ccc(C#N)cc1:

| conformer | shape | ΔE (kcal/mol) |
| --- | --- | --- |
| 1 | C1-C2-C3-S4 -115°; C2-C3-S4-C5 60°; C3-S4-C5-C6 176°; C5-C6-C7-O8 1°; C6-C7-O9-H24 -180° | 0.00 |
| 2 | C1-C2-C3-S4 -116°; C2-C3-S4-C5 59°; C3-S4-C5-C6 175°; C5-C6-C7-O8 -178°; C6-C7-O9-H24 -180° | 0.61 |
| 3 | C1-C2-C3-S4 -111°; C2-C3-S4-C5 -175°; C3-S4-C5-C6 -178°; C5-C6-C7-O8 -1°; C6-C7-O9-H24 -180° | 0.64 |
| 4 | C1-C2-C3-S4 -110°; C2-C3-S4-C5 -176°; C3-S4-C5-C6 175°; C5-C6-C7-O8 -1°; C6-C7-O9-H24 -180° | 0.68 |
| 5 | C1-C2-C3-S4 -2°; C2-C3-S4-C5 -70°; C3-S4-C5-C6 -172°; C5-C6-C7-O8 1°; C6-C7-O9-H24 180° | 0.81 |

C=C[C@H](S/C=C\C(=O)O)c1ccc(C#N)cc1:

| conformer | shape | ΔE (kcal/mol) |
| --- | --- | --- |
| 1 | C1-C2-C3-S4 -117°; C2-C3-S4-C5 61°; C3-S4-C5-C6 178°; C5-C6-C7-O8 1°; C6-C7-O9-H24 -180° | 0.00 |
| 2 | C1-C2-C3-S4 5°; C2-C3-S4-C5 69°; C3-S4-C5-C6 -178°; C5-C6-C7-O8 -2°; C6-C7-O9-H24 180° | 0.71 |
| 3 | C1-C2-C3-S4 1°; C2-C3-S4-C5 -72°; C3-S4-C5-C6 179°; C5-C6-C7-O8 0°; C6-C7-O9-H24 -180° | 0.80 |
| 4 | C1-C2-C3-S4 -118°; C2-C3-S4-C5 -75°; C3-S4-C5-C6 176°; C5-C6-C7-O8 2°; C6-C7-O9-H24 -180° | 1.24 |

C=C[C@H](S/C=C/C(=O)O)c1ccc(C)cc1:

| conformer | shape | ΔE (kcal/mol) |
| --- | --- | --- |
| 1 | C1-C2-C3-S4 -114°; C2-C3-S4-C5 59°; C3-S4-C5-C6 177°; C5-C6-C7-O8 1°; C6-C7-O9-H23 180° | 0.00 |
| 2 | C1-C2-C3-S4 -115°; C2-C3-S4-C5 59°; C3-S4-C5-C6 175°; C5-C6-C7-O8 -178°; C6-C7-O9-H23 -180° | 0.51 |
| 3 | C1-C2-C3-S4 128°; C2-C3-S4-C5 173°; C3-S4-C5-C6 -176°; C5-C6-C7-O8 -1°; C6-C7-O9-H23 -180° | 0.54 |
| 4 | C1-C2-C3-S4 -110°; C2-C3-S4-C5 -171°; C3-S4-C5-C6 -176°; C5-C6-C7-O8 -2°; C6-C7-O9-H23 -180° | 0.62 |
| 5 | C1-C2-C3-S4 -108°; C2-C3-S4-C5 -171°; C3-S4-C5-C6 -173°; C5-C6-C7-O8 0°; C6-C7-O9-H23 -180° | 0.63 |